Conformers of C=C[C@@H](C)OC/C=C\OC (calculated, gas phase, atoms numbered as in the SMILES, hydrogens last, ±0.4 kJ/mol)

| conformer | shape | energy above the lowest (kJ/mol) |
| --- | --- | --- |
| 1 | C1-C2-C3-C4 128°; C2-C3-O5-C6 76°; C3-O5-C6-C7 75°; O5-C6-C7-C8 -115°; C7-C8-O9-C10 175° | 0.00 |
| 2 | C1-C2-C3-C4 120°; C2-C3-O5-C6 70°; C3-O5-C6-C7 -179°; O5-C6-C7-C8 136°; C7-C8-O9-C10 -162° | 3.92 |
| 3 | C1-C2-C3-C4 112°; C2-C3-O5-C6 167°; C3-O5-C6-C7 -67°; O5-C6-C7-C8 110°; C7-C8-O9-C10 -172° | 7.61 |
| 4 | C1-C2-C3-C4 121°; C2-C3-O5-C6 73°; C3-O5-C6-C7 81°; O5-C6-C7-C8 131°; C7-C8-O9-C10 -159° | 8.30 |
| 5 | C1-C2-C3-C4 -124°; C2-C3-O5-C6 160°; C3-O5-C6-C7 -175°; O5-C6-C7-C8 -137°; C7-C8-O9-C10 162° | 9.24 |